Reaction enthalpies from bond strengths, computed (isolated molecules, 298.15 K, bond dissociation enthalpies in kJ/mol, ±1.8 kJ/mol):

CSCOO + O → CO + OOCS
Broken: C-S in CSCOO 311.9, O-H in O 496.4
Formed: C-O in CO 384.1, S-H in OOCS 366.0
ΔH = 808.3 - 750.1 = 58.2 kJ/mol